Calculated tautomeric equilibria (isolated molecules, 298.15 K, machine-learned potential, ±1.4 kJ/mol):

tautomer A: tautomer B | ΔH (A to B) (kJ/mol) | ΔG (A to B) (kJ/mol)
C=C(O)OCCN: CC(=O)OCCN | -107 | -114